## Calculated vibrations (gas phase, harmonic)

### COCNC(=O)OCN(C)C, C6H14N2O3

Frequencies (harmonic, cm-1): 21, 44, 66, 91, 104, 134, 184, 204, 224, 233, 248, 301, 379, 393, 430, 448, 492, 542, 617, 731, 794, 863, 918, 944, 978, 1044, 1078, 1108, 1118, 1125, 1159, 1175, 1185, 1194, 1230, 1240, 1271, 1351, 1363, 1364, 1412, 1433, 1446, 1472, 1481, 1489, 1498, 1499, 1502, 1513, 1514, 1516, 1530, 1557, 1782, 2992, 2994, 3019, 3065, 3083, 3083, 3085, 3086, 3126, 3128, 3138, 3149, 3149, 3653
Zero-point energy: 5.876 eV
Entropy at 298.15 K (vibrations below 60 cm^-1 counted as 60): 475.3 J/(mol K)
Rotational constants (GHz): 2.542, 0.456, 0.446

### COCNC(=O)OCO, C4H9NO4

Frequencies (harmonic, cm-1): 48, 67, 107, 134, 156, 212, 245, 334, 384, 402, 510, 546, 583, 625, 732, 801, 915, 949, 996, 1076, 1113, 1132, 1161, 1178, 1185, 1233, 1281, 1313, 1352, 1420, 1434, 1458, 1482, 1501, 1501, 1516, 1521, 1566, 1774, 3019, 3065, 3078, 3085, 3141, 3152, 3178, 3651, 3788
Zero-point energy: 4.036 eV
Entropy at 298.15 K (vibrations below 60 cm^-1 counted as 60): 409.6 J/(mol K)
Rotational constants (GHz): 3.472, 0.877, 0.795

### COCNC(=O)OCOC(C)=O, C6H11NO5

Frequencies (harmonic, cm-1): 26, 38, 51, 66, 81, 94, 119, 147, 193, 224, 277, 345, 386, 396, 466, 517, 547, 603, 629, 669, 711, 793, 851, 915, 950, 1006, 1041, 1073, 1082, 1114, 1163, 1180, 1184, 1194, 1227, 1250, 1281, 1351, 1355, 1409, 1431, 1457, 1480, 1482, 1487, 1492, 1500, 1501, 1515, 1559, 1811, 1821, 3019, 3064, 3068, 3084, 3130, 3141, 3142, 3151, 3184, 3205, 3649
Zero-point energy: 5.045 eV
Entropy at 298.15 K (vibrations below 60 cm^-1 counted as 60): 491.2 J/(mol K)
Rotational constants (GHz): 1.610, 0.461, 0.415

### COCNC(=O)OCS, C4H9NO3S

Frequencies (harmonic, cm-1): 46, 49, 86, 114, 131, 207, 232, 305, 354, 364, 392, 471, 509, 613, 688, 736, 791, 810, 919, 950, 1012, 1075, 1117, 1164, 1178, 1185, 1230, 1268, 1308, 1351, 1367, 1432, 1466, 1482, 1499, 1500, 1516, 1560, 1790, 2714, 3019, 3064, 3084, 3110, 3140, 3151, 3181, 3655
Zero-point energy: 3.867 eV
Entropy at 298.15 K (vibrations below 60 cm^-1 counted as 60): 426.2 J/(mol K)
Rotational constants (GHz): 3.987, 0.575, 0.568

### COCOC(=O)NCC(C)C, C7H15NO3

Frequencies (harmonic, cm-1): 27, 35, 66, 71, 75, 117, 192, 216, 229, 252, 271, 308, 316, 392, 412, 419, 460, 545, 639, 692, 790, 834, 863, 934, 956, 969, 970, 989, 1020, 1121, 1155, 1167, 1185, 1190, 1206, 1211, 1249, 1264, 1312, 1345, 1352, 1385, 1403, 1412, 1426, 1439, 1476, 1479, 1496, 1500, 1502, 1511, 1511, 1519, 1520, 1558, 1802, 3014, 3022, 3026, 3042, 3054, 3054, 3088, 3096, 3100, 3108, 3113, 3116, 3155, 3172, 3677
Zero-point energy: 6.174 eV
Entropy at 298.15 K (vibrations below 60 cm^-1 counted as 60): 482.6 J/(mol K)
Rotational constants (GHz): 2.126, 0.490, 0.453

### COCOC(=O)NCC=O, C5H9NO4

Frequencies (harmonic, cm-1): 21, 50, 67, 100, 126, 139, 196, 212, 247, 306, 400, 478, 491, 615, 668, 730, 759, 793, 916, 969, 985, 1059, 1098, 1136, 1185, 1196, 1218, 1245, 1254, 1256, 1352, 1380, 1413, 1440, 1477, 1492, 1501, 1512, 1521, 1553, 1780, 1802, 2973, 3017, 3024, 3051, 3055, 3092, 3156, 3171, 3634
Zero-point energy: 4.111 eV
Entropy at 298.15 K (vibrations below 60 cm^-1 counted as 60): 442.2 J/(mol K)
Rotational constants (GHz): 3.074, 0.571, 0.514